# Deprotonation enthalpies, calculated (isolated molecules, 298.15 K, ±1.9 kJ/mol)

## CC(=CS(C)=O)CF

| ion formed | atom | deprotonation enthalpy (kJ/mol) |
| --- | --- | --- |
| [CH2-]S(=O)C=C(C)CF | C | 1542 |

## CC(=C[N+](=O)[O-])S(C)=O

| ion formed | atom | deprotonation enthalpy (kJ/mol) |
| --- | --- | --- |
| [CH2-]S(=O)C(C)=C[N+](=O)[O-] | C | 1494 |

## CC(=O)C(C)=CBr

| ion formed | atom | deprotonation enthalpy (kJ/mol) |
| --- | --- | --- |
| [CH2-]C(=O)C(C)=CBr | C | 1502 |